## Conformers (calculated, gas phase, atoms numbered as in the SMILES, hydrogens last, machine-learned potential, ±0.1 kcal/mol)

### C=CC/C=C/C=C/Oc1ccccc1

conformer: shape | energy above the lowest (kcal/mol)
1: C1-C2-C3-C4 -117°; C2-C3-C4-C5 -121°; C4-C5-C6-C7 179°; C6-C7-O8-C9 148°; C7-O8-C9-C10 -27° | 0.00
2: C1-C2-C3-C4 9°; C2-C3-C4-C5 -118°; C4-C5-C6-C7 179°; C6-C7-O8-C9 -153°; C7-O8-C9-C10 -154° | 0.11
3: C1-C2-C3-C4 116°; C2-C3-C4-C5 -13°; C4-C5-C6-C7 180°; C6-C7-O8-C9 -149°; C7-O8-C9-C10 27° | 0.19
4: C1-C2-C3-C4 117°; C2-C3-C4-C5 116°; C4-C5-C6-C7 180°; C6-C7-O8-C9 2°; C7-O8-C9-C10 -102° | 0.65
5: C1-C2-C3-C4 -10°; C2-C3-C4-C5 115°; C4-C5-C6-C7 180°; C6-C7-O8-C9 0°; C7-O8-C9-C10 -92° | 0.73

### C=CC/C=C/C=C\Oc1ccccc1

1: C1-C2-C3-C4 -115°; C2-C3-C4-C5 -117°; C4-C5-C6-C7 -179°; C6-C7-O8-C9 -150°; C7-O8-C9-C10 -153° | 0.00
2: C1-C2-C3-C4 11°; C2-C3-C4-C5 -114°; C4-C5-C6-C7 -177°; C6-C7-O8-C9 -152°; C7-O8-C9-C10 28° | 0.17
3: C1-C2-C3-C4 -9°; C2-C3-C4-C5 117°; C4-C5-C6-C7 -177°; C6-C7-O8-C9 -153°; C7-O8-C9-C10 29° | 0.17
4: C1-C2-C3-C4 117°; C2-C3-C4-C5 -11°; C4-C5-C6-C7 -179°; C6-C7-O8-C9 -150°; C7-O8-C9-C10 26° | 0.30
5: C1-C2-C3-C4 120°; C2-C3-C4-C5 -124°; C4-C5-C6-C7 177°; C6-C7-O8-C9 151°; C7-O8-C9-C10 152° | 0.55

### C=CC/C=C\C=C/Oc1ccccc1

1: C1-C2-C3-C4 12°; C2-C3-C4-C5 -102°; C4-C5-C6-C7 -176°; C6-C7-O8-C9 -155°; C7-O8-C9-C10 -153° | 0.00
2: C1-C2-C3-C4 115°; C2-C3-C4-C5 115°; C4-C5-C6-C7 177°; C6-C7-O8-C9 155°; C7-O8-C9-C10 153° | 0.04
3: C1-C2-C3-C4 -13°; C2-C3-C4-C5 112°; C4-C5-C6-C7 179°; C6-C7-O8-C9 -152°; C7-O8-C9-C10 -153° | 0.11

### C=CC/C=C\C=C\Oc1ccccc1

1: C1-C2-C3-C4 -117°; C2-C3-C4-C5 -120°; C4-C5-C6-C7 -179°; C6-C7-O8-C9 154°; C7-O8-C9-C10 -28° | 0.00
2: C1-C2-C3-C4 -115°; C2-C3-C4-C5 -104°; C4-C5-C6-C7 178°; C6-C7-O8-C9 -154°; C7-O8-C9-C10 -153° | 0.02
3: C1-C2-C3-C4 9°; C2-C3-C4-C5 -113°; C4-C5-C6-C7 -178°; C6-C7-O8-C9 152°; C7-O8-C9-C10 -27° | 0.03
4: C1-C2-C3-C4 -121°; C2-C3-C4-C5 79°; C4-C5-C6-C7 180°; C6-C7-O8-C9 -3°; C7-O8-C9-C10 97° | 0.28
5: C1-C2-C3-C4 -116°; C2-C3-C4-C5 -106°; C4-C5-C6-C7 179°; C6-C7-O8-C9 1°; C7-O8-C9-C10 -94° | 0.41

### C=CC/C=C/C=C\[S@](C)=O

1: C1-C2-C3-C4 116°; C2-C3-C4-C5 114°; C4-C5-C6-C7 179°; C6-C7-S8-C9 122° | 0.00
2: C1-C2-C3-C4 116°; C2-C3-C4-C5 -13°; C4-C5-C6-C7 176°; C6-C7-S8-C9 -113° | 0.02
3: C1-C2-C3-C4 -117°; C2-C3-C4-C5 -123°; C4-C5-C6-C7 175°; C6-C7-S8-C9 -114° | 0.03
4: C1-C2-C3-C4 -10°; C2-C3-C4-C5 116°; C4-C5-C6-C7 177°; C6-C7-S8-C9 -115° | 0.11
5: C1-C2-C3-C4 10°; C2-C3-C4-C5 -118°; C4-C5-C6-C7 177°; C6-C7-S8-C9 -114° | 0.18

### C=CC/C=C\C=C/[S@](C)=O

1: C1-C2-C3-C4 10°; C2-C3-C4-C5 -94°; C4-C5-C6-C7 174°; C6-C7-S8-C9 -109° | 0.00
2: C1-C2-C3-C4 116°; C2-C3-C4-C5 115°; C4-C5-C6-C7 176°; C6-C7-S8-C9 -112° | 0.02
3: C1-C2-C3-C4 -117°; C2-C3-C4-C5 -109°; C4-C5-C6-C7 176°; C6-C7-S8-C9 -110° | 0.05
4: C1-C2-C3-C4 -115°; C2-C3-C4-C5 -118°; C4-C5-C6-C7 177°; C6-C7-S8-C9 -113° | 0.05
5: C1-C2-C3-C4 -123°; C2-C3-C4-C5 122°; C4-C5-C6-C7 174°; C6-C7-S8-C9 -111° | 0.44